**Electron affinities of radicals (calculated, isolated molecules, 298.15 K, ±0.5 kcal/mol)**

radical	anion	electron affinity (kcal/mol)
[O]N=CC1CCCOC1	[O-]N=CC1CCCOC1	37.9
[O]N=CC1CCN1	[O-]N=CC1CCN1	37.4
[O]N=CC1CCNCC1	[O-]N=CC1CCNCC1	34.5
ON=CC1CC[N]CC1	ON=CC1CC[N-]CC1	23.6
[O]N=CC1CCNCN1	[O-]N=CC1CCNCN1	41.8
ON=CC1CC[N]CN1	ON=CC1CC[N-]CN1	28.4
ON=CC1CCNC[N]1	ON=CC1CCNC[N-]1	31.7
[O]N=CC1CCNO1	[O-]N=CC1CCNO1	45.2
ON=CC1CC[N]O1	ON=CC1CC[N-]O1	16.6
[O]N=CC1CCOC1	[O-]N=CC1CCOC1	39.6
[O]N=CC1CCc2cc(C(F)(F)F)c(C(O)c3nnon3)cc21	[O-]N=CC1CCc2cc(C(F)(F)F)c(C(O)c3nnon3)cc21	48.8
[O]C(c1nnon1)c1cc2c(cc1C(F)(F)F)CCC2C=NO	[O-]C(c1nnon1)c1cc2c(cc1C(F)(F)F)CCC2C=NO	76.9
[O]N=CC1CNCCC1OC(F)(F)F	[O-]N=CC1CNCCC1OC(F)(F)F	42.7
ON=CC1C[N]CCC1OC(F)(F)F	ON=CC1C[N-]CCC1OC(F)(F)F	34.7